## Isomers, calculated (gas phase, 298.15 K, ±1 kJ/mol)

### C6H7NO4

isomer	ΔH relative to the lowest isomer listed (kJ/mol)
C=C(/C=C/[N+](=O)[O-])C(=O)OC	0.0
C=C(/C=C\[N+](=O)[O-])C(=O)OC	19.4

### C11H14O2S

isomer	ΔH relative to the lowest isomer listed (kJ/mol)
O=C(O)[C@@H]1CC[C@@H](c2cccs2)CC1	0.0
O=C(O)[C@@H]1CC[C@H](c2cccs2)CC1	10.2

### C12H21NOS

isomer	ΔH relative to the lowest isomer listed (kJ/mol)
CO[C@H]1CC[C@H]2SCN[C@H]3CCC[C@@]23C1	0.0
CO[C@H]1CC[C@H]2SCN[C@@H]3CCC[C@@]32C1	6.1
CO[C@H]1CC[C@H]2SCN[C@H]3CCC[C@]23C1	39.5
CO[C@H]1CC[C@@H]2SCN[C@H]3CCC[C@@]32C1	64.2